Calculated enthalpies of homolysis of CCCC(=O)C=CCC(C)=O (isolated molecules, 298.15 K, ±0.5 kcal/mol)

bond,radicals formed,enthalpy of homolysis (kcal/mol)
C-H,CCCC(=O)[C]=CCC(C)=O + [H],110.6
C-H,CCCC(=O)C=[C]CC(C)=O + [H],107.8
C-H,[CH2]CCC(=O)C=CCC(C)=O + [H],101.4
C-H,C[CH]CC(=O)C=CCC(C)=O + [H],98.9
C-H,[CH2]C(=O)CC=CC(=O)CCC + [H],96.5
C-C,CCC[C]=O + [CH]=CCC(C)=O,96.5
C-C,[CH]=CC(=O)CCC + [CH2]C(C)=O,95.2
C-H,CC[CH]C(=O)C=CCC(C)=O + [H],91.5
C-C,[CH3] + [CH2]CC(=O)C=CCC(C)=O,89.6
C-C,CCCC(=O)C=CC[C]=O + [CH3],85.1
C-C,[CH2]CC + CC(=O)CC=C[C]=O,84.0
C-C,[CH2]C + [CH2]C(=O)C=CCC(C)=O,83.7
C-H,CCCC(=O)C=C[CH]C(C)=O + [H],80.6
C-C,[CH2]C=CC(=O)CCC + C[C]=O,65.9